Bond strengths of CN(C)NC(=S)Nc1ccncc1 (computed, isolated molecules, 298.15 K, ±0.6 kcal/mol):

bond	radicals formed	bond dissociation enthalpy (kcal/mol)
C-N	[CH3] + C[N]NC(=S)Nc1ccncc1	63.8
N-N	C[N]C + [NH]C(=S)Nc1ccncc1	58.7
C-N	CN(C)[NH] + S=[C]Nc1ccncc1	73.0
C-N	CN(C)N[C]=S + [NH]c1ccncc1	82.2
C-N	CN(C)NC([NH])=S + [c]1ccncc1	95.6
C-H	[CH2]N(C)NC(=S)Nc1ccncc1 + [H]	96.1
N-H	CN(C)[N]C(=S)Nc1ccncc1 + [H]	83.6
N-H	CN(C)NC(=S)[N]c1ccncc1 + [H]	97.4
C-H	CN(C)NC(=S)Nc1[c]cncc1 + [H]	109.4
C-H	CN(C)NC(=S)Nc1c[c]ncc1 + [H]	107.5